Distorted molecules: computed positions (Å) and forces (meV/Å, ±9); atoms in the order of the SMILES, hydrogens last

# C=C[C@@H](S)O/C=C/Cl

Energy above the relaxed shape: 3404 meV

C1: at (1.854, -0.789, 1.757); force (-2373, -5166, 400)
C2: at (0.782, -1.316, 0.955); force (8497, 11063, 732)
C3: at (0.326, -0.380, -0.082); force (-4363, -2354, 859)
S4: at (0.429, -1.253, -1.601); force (3975, 10303, -5160)
O5: at (-1.184, -0.129, 0.256); force (1806, 320, 219)
C6: at (-1.709, 1.044, -0.233); force (1964, -2158, -1883)
C7: at (-1.168, 1.698, -1.284); force (-1267, 1655, -81)
Cl8: at (-2.245, 2.988, -1.982); force (1043, -876, 481)
H9: at (2.183, -1.627, 2.624); force (-456, 2960, -2270)
H10: at (2.346, 0.161, 1.573); force (17, -374, 135)
H11: at (0.304, -2.042, 1.248); force (-4800, -7614, 2377)
H12: at (0.685, 0.595, -0.038); force (1444, 1236, -365)
H13: at (0.059, -2.257, -1.294); force (-3633, -9661, 3649)
H14: at (-2.725, 1.050, 0.033); force (-1097, 846, 368)
H15: at (-0.188, 1.658, -1.782); force (-758, -179, 538)

# CP(C)C=C=O

Energy above the relaxed shape: 1007 meV

C1: at (-0.236, 1.489, -0.904); force (312, -3163, 4714)
P2: at (0.899, -0.091, -0.563); force (389, 2326, -2497)
C3: at (-0.279, -1.382, -0.819); force (-2909, -1109, 3126)
C4: at (1.217, -0.032, 1.146); force (-2586, -173, 3052)
C5: at (0.102, -0.019, 1.988); force (4049, 344, -2284)
O6: at (-0.865, 0.090, 2.591); force (-1060, -158, 501)
H7: at (-1.107, 1.321, -0.186); force (966, 575, -774)
H8: at (-0.605, 1.407, -1.839); force (-822, 255, -3176)
H9: at (0.349, 2.322, -0.611); force (259, 952, -186)
H10: at (-0.665, -1.523, -1.794); force (30, 152, -1171)
H11: at (0.160, -2.344, -0.472); force (-342, 608, -217)
H12: at (-1.280, -1.188, -0.150); force (2160, -571, -1322)
H13: at (2.236, -0.045, 1.516); force (-446, -38, 237)

# CC(C)(C)[C@@H]1CCC[C@@H](O[N+](=O)[O-])C1

Energy above the relaxed shape: 5979 meV

C1: at (1.492, 1.988, 0.141); force (2732, 844, -3913)
C2: at (0.881, 1.123, 1.147); force (-23, -5710, -3685)
C3: at (0.105, 1.819, 2.082); force (-3885, 1785, 3425)
C4: at (1.979, 0.193, 1.832); force (-4271, 2572, 3039)
C5: at (-0.208, 0.163, 0.186); force (6250, 2129, 218)
C6: at (-0.853, -0.736, 1.025); force (-7326, -16, 2661)
C7: at (-1.937, -1.508, 0.174); force (-892, 890, 2599)
C8: at (-1.062, -2.303, -0.852); force (-10802, 9578, -6911)
C9: at (-0.278, -1.336, -1.754); force (-2363, -3813, -594)
O10: at (-1.325, -0.553, -2.530); force (-1639, -1220, 4649)
N11: at (-0.861, 0.289, -3.433); force (2298, -4777, -1765)
O12: at (-1.641, 0.934, -4.012); force (-1660, 2809, -455)
O13: at (0.220, -0.133, -3.794); force (2348, 2347, -1304)
C14: at (0.605, -0.628, -0.876); force (-1129, 5905, -2251)
H15: at (2.282, 1.543, -0.656); force (-1988, 148, 1903)
H16: at (2.127, 2.731, 0.510); force (1127, 1236, 1524)
H17: at (0.887, 2.637, -0.518); force (-730, -779, 408)
H18: at (-0.824, 2.319, 1.673); force (1354, 47, 29)
H19: at (0.782, 2.478, 2.558); force (290, 1606, 542)
H20: at (-0.370, 1.323, 2.985); force (888, -443, -1186)
H21: at (2.575, 0.885, 2.404); force (849, 44, -29)
H22: at (2.448, -0.336, 1.132); force (2271, -2045, -2515)
H23: at (1.497, -0.462, 2.618); force (410, 500, -1062)
H24: at (-0.770, 0.899, -0.325); force (-1080, 578, -258)
H25: at (-1.433, -0.259, 1.950); force (981, -344, -1984)
H26: at (-0.333, -1.439, 1.548); force (2289, -1945, 810)
H27: at (-2.565, -2.131, 0.984); force (1405, 687, -2188)
H28: at (-2.728, -0.725, -0.222); force (1808, -1702, 234)
H29: at (-0.760, -3.009, -0.408); force (5899, -9304, 5769)
H30: at (-1.947, -2.772, -1.434); force (1634, 395, -48)
H31: at (0.203, -2.039, -2.432); force (320, 781, -532)
H32: at (1.124, 0.079, -1.587); force (168, -546, 1266)
H33: at (1.234, -1.320, -0.514); force (2474, -2234, 1605)

# C=CO[C@@H]([SiH3])/C=C/OC(C)=O

Energy above the relaxed shape: 1220 meV

C1: at (-2.179, -1.934, 1.060); force (7783, 1033, -4653)
C2: at (-1.947, -2.430, -0.200); force (-2009, -148, 321)
O3: at (-0.872, -2.325, -1.079); force (-2935, -1180, 883)
C4: at (0.249, -1.725, -0.574); force (1284, 2259, 20)
Si5: at (1.604, -2.232, -1.763); force (1681, -473, 1690)
C6: at (0.136, -0.216, -0.638); force (-1764, 45, -3356)
C7: at (0.337, 0.643, 0.311); force (1158, 1243, 1345)
O8: at (0.279, 2.035, 0.079); force (61, -1155, 1981)
C9: at (0.502, 2.821, 1.242); force (-73, -152, -2247)
C10: at (0.334, 4.217, 0.829); force (2473, 2329, 1581)
O11: at (0.842, 2.445, 2.310); force (35, -960, 611)
H12: at (-1.376, -1.321, 1.513); force (-818, -462, -40)
H13: at (-3.021, -2.036, 1.502); force (-5419, -932, 2723)
H14: at (-2.805, -2.983, -0.671); force (1246, 521, 203)
H15: at (0.423, -2.004, 0.453); force (364, -370, 429)
H16: at (1.366, -1.841, -3.101); force (-394, 457, -1088)
H17: at (2.918, -1.656, -1.265); force (-623, -126, -308)
H18: at (1.734, -3.685, -1.659); force (-23, -300, -159)
H19: at (-0.259, 0.242, -1.613); force (700, -986, 1195)
H20: at (0.715, 0.284, 1.258); force (-100, 632, 380)
H21: at (1.128, 4.531, 0.116); force (-670, -581, 91)
H22: at (-0.611, 4.443, 0.444); force (-1340, 186, -673)
H23: at (0.561, 4.880, 1.723); force (-618, -880, -928)

# CS(=O)(=O)/N=C\C=C/C(N)=O

Energy above the relaxed shape: 1238 meV

C1: at (-1.497, -3.339, 1.436); force (-1110, -997, -1444)
S2: at (-0.365, -2.303, 0.532); force (-4536, -2081, -1664)
O3: at (0.855, -2.374, 1.173); force (3754, 94, 1490)
O4: at (-0.512, -2.678, -0.855); force (432, 667, 575)
N5: at (-1.112, -0.879, 0.850); force (1542, 3454, -947)
C6: at (-0.518, 0.251, 0.396); force (-4108, -1949, 1487)
C7: at (0.593, 0.299, -0.485); force (245, 2562, 499)
C8: at (1.087, 1.482, -0.909); force (-533, -166, -521)
C9: at (0.489, 2.846, -0.733); force (4994, 1224, -2303)
N10: at (1.334, 3.897, -1.312); force (518, -9035, 1063)
O11: at (-0.461, 3.093, -0.108); force (-3384, 902, 1854)
H12: at (-1.152, -4.392, 1.326); force (-140, 823, -1)
H13: at (-2.553, -3.257, 1.024); force (1470, 21, 300)
H14: at (-1.522, -3.072, 2.460); force (183, 356, 928)
H15: at (-1.137, 1.180, 0.629); force (1386, -1277, -323)
H16: at (1.148, -0.536, -0.746); force (590, -1648, -310)
H17: at (1.934, 1.378, -1.544); force (663, 350, -406)
H18: at (2.061, 3.569, -1.910); force (156, 440, -226)
H19: at (1.039, 4.749, -1.297); force (-2120, 6257, -49)

# Cc1ccc(/C=C\C(C)C)cc1

Energy above the relaxed shape: 459 meV

C1: at (-2.759, -3.534, 0.205); force (-680, 399, 3198)
C2: at (-2.151, -2.185, 0.201); force (439, 916, 481)
C3: at (-0.941, -1.916, 0.853); force (34, -112, -420)
C4: at (-0.379, -0.628, 0.820); force (191, -759, 323)
C5: at (-1.014, 0.421, 0.195); force (-1043, 1000, -434)
C6: at (-0.449, 1.814, 0.182); force (-225, -1116, -397)
C7: at (0.838, 2.142, -0.050); force (-2560, 1793, 711)
C8: at (1.972, 1.311, -0.292); force (1168, -3152, -1428)
C9: at (2.907, 1.241, 0.913); force (939, 1700, -752)
C10: at (2.707, 1.777, -1.567); force (63, 634, 134)
C11: at (-2.298, 0.179, -0.388); force (1471, -402, 782)
C12: at (-2.832, -1.098, -0.367); force (-256, -33, -656)
H13: at (-2.071, -4.301, 0.449); force (982, -669, -1)
H14: at (-3.233, -3.773, -0.675); force (-1140, -455, -1989)
H15: at (-3.509, -3.616, 1.061); force (588, 239, -1137)
H16: at (-0.417, -2.746, 1.332); force (-71, 365, -86)
H17: at (0.573, -0.427, 1.293); force (-41, -206, 134)
H18: at (-1.213, 2.585, 0.284); force (375, 23, -3)
H19: at (1.004, 3.220, -0.047); force (283, -61, -36)
H20: at (1.632, 0.242, -0.519); force (273, 1309, 381)
H21: at (3.777, 0.628, 0.672); force (-107, -65, 185)
H22: at (3.290, 2.290, 1.110); force (-358, -1100, -8)
H23: at (2.404, 0.892, 1.790); force (-215, -258, 501)
H24: at (3.048, 2.819, -1.392); force (25, -531, -276)
H25: at (2.066, 1.781, -2.465); force (28, -3, 531)
H26: at (3.564, 1.141, -1.807); force (-10, 130, 230)
H27: at (-2.803, 0.986, -0.866); force (-384, 398, -238)
H28: at (-3.779, -1.274, -0.884); force (228, 14, 266)

# C(#C[C@@H]1CO1)CC1CC1

Energy above the relaxed shape: 1151 meV

C1: at (-0.618, -0.957, -0.342); force (311, -203, 481)
C2: at (-1.422, -0.102, -0.662); force (1497, -2249, 1328)
C3: at (-2.464, 0.777, -0.891); force (-2165, 3617, -2333)
C4: at (-2.177, 2.298, -0.676); force (-5271, -1820, -3160)
O5: at (-3.090, 1.566, 0.128); force (552, -640, 772)
C6: at (0.430, -1.960, 0.054); force (720, 2457, -4379)
C7: at (1.720, -1.328, 0.512); force (-248, 905, 1177)
C8: at (2.177, 0.011, 0.045); force (-1901, -440, 402)
C9: at (1.687, -0.085, 1.437); force (-4580, -481, -1209)
H10: at (-3.192, 0.531, -1.733); force (1133, 300, 1198)
H11: at (-1.302, 2.519, -0.268); force (3545, 1076, 1768)
H12: at (-2.720, 3.038, -1.335); force (1041, -879, 707)
H13: at (0.072, -2.654, 0.698); force (-1189, -1932, 2132)
H14: at (0.634, -2.492, -0.931); force (-105, 285, 1114)
H15: at (2.467, -2.020, 0.824); force (472, -474, -175)
H16: at (1.533, 0.516, -0.631); force (-353, 350, -516)
H17: at (3.168, 0.180, -0.076); force (2753, 331, -530)
H18: at (2.273, -0.093, 2.281); force (1441, 158, 1471)
H19: at (0.579, 0.249, 1.612); force (2345, -360, -248)

# CC(=O)CC(=O)C(=O)Oc1ccccc1

Energy above the relaxed shape: 6427 meV

C1: at (1.877, 1.031, 3.664); force (5240, 7920, -702)
C2: at (1.878, 0.822, 2.238); force (1534, -326, -3523)
O3: at (1.559, 1.624, 1.373); force (-636, 410, 832)
C4: at (2.520, -0.456, 1.680); force (-361, -52, 250)
C5: at (2.185, -0.703, 0.108); force (-1259, 1810, 10182)
O6: at (3.064, -0.823, -0.590); force (4026, -1076, -5847)
C7: at (0.755, -0.646, 0.046); force (-9174, -2722, -5125)
O8: at (-0.263, -1.062, 0.675); force (4996, 1801, 433)
O9: at (0.397, -0.481, -1.365); force (3342, 1823, 2580)
C10: at (-0.894, -0.117, -1.690); force (11218, -11574, -4545)
C11: at (-1.567, 0.698, -1.189); force (-10015, 14035, 8009)
C12: at (-2.873, 0.902, -1.598); force (-3986, 278, -842)
C13: at (-3.469, -0.021, -2.498); force (-3414, 3055, 304)
C14: at (-2.672, -0.967, -3.034); force (1878, -2362, -1990)
C15: at (-1.285, -0.994, -2.587); force (-4310, -5925, -5634)
H16: at (1.462, 0.320, 4.149); force (-3737, -4177, 3593)
H17: at (2.950, 0.972, 4.072); force (-954, -355, -1046)
H18: at (1.770, 2.215, 3.909); force (-969, -3049, -362)
H19: at (3.602, -0.461, 1.864); force (-198, 209, -310)
H20: at (2.122, -1.218, 2.323); force (-225, -1086, 5)
H21: at (-1.323, 1.432, -0.422); force (859, -465, -82)
H22: at (-3.639, 1.737, -1.284); force (2277, -1530, -58)
H23: at (-4.649, 0.180, -2.805); force (3365, -820, 744)
H24: at (-3.079, -1.680, -3.878); force (1072, 1304, 2001)
H25: at (-0.743, -1.988, -2.967); force (-572, 2871, 1134)